Relaxed molecules: computed positions (Å); atoms in the order of the SMILES, hydrogens last

CN(CCl)C(=O)Cc1ccc([N+](=O)[O-])cc1

Double bonds: C5=O6, N12=O13
Aromatic bonds: C8:C9, C8:C16, C9:C10, C10:C11, C11:C15, C15:C16

atom,x (Å),y (Å),z (Å)
C1,1.015,-3.348,-1.222
N2,0.964,-2.146,-0.404
C3,2.080,-1.285,-0.468
Cl4,3.464,-1.824,0.582
C5,0.015,-2.056,0.591
O6,-0.886,-2.866,0.691
C7,0.106,-0.870,1.536
C8,-0.400,0.404,0.905
C9,0.323,1.591,1.019
C10,-0.144,2.769,0.451
C11,-1.347,2.737,-0.233
N12,-1.849,3.976,-0.839
O13,-2.917,3.924,-1.433
O14,-1.169,4.983,-0.713
C15,-2.095,1.575,-0.364
C16,-1.612,0.409,0.210
H17,0.097,-3.902,-1.074
H18,1.865,-3.966,-0.930
H19,1.115,-3.071,-2.269
H20,1.840,-0.279,-0.151
H21,2.479,-1.272,-1.477
H22,1.123,-0.735,1.902
H23,-0.524,-1.135,2.383
H24,1.261,1.597,1.561
H25,0.402,3.695,0.529
H26,-3.028,1.599,-0.903
H27,-2.178,-0.509,0.121

CCCOC(=N)CCCl

Double bond: C5=N6

atom,x (Å),y (Å),z (Å)
C1,2.467,-0.175,0.119
C2,1.536,-0.957,1.033
C3,0.506,-0.079,1.713
O4,-0.332,0.589,0.754
C5,-1.349,-0.126,0.240
N6,-1.617,-1.300,0.638
C7,-2.061,0.679,-0.814
C8,-1.125,1.160,-1.906
Cl9,-0.394,-0.220,-2.775
H10,3.000,0.599,0.672
H11,1.912,0.303,-0.685
H12,3.209,-0.831,-0.335
H13,1.015,-1.736,0.477
H14,2.109,-1.455,1.818
H15,-0.121,-0.656,2.388
H16,0.986,0.734,2.256
H17,-2.412,-1.664,0.125
H18,-2.865,0.084,-1.240
H19,-2.497,1.560,-0.337
H20,-0.307,1.739,-1.491
H21,-1.657,1.749,-2.647